Vibrations (calculated, gas phase, harmonic)

O=C(O)CCC(=O)C(=O)CC(=O)O, C7H8O6

Vibrational wavenumbers, cm⁻¹: 10, 25, 50, 59, 70, 101, 136, 190, 246, 286, 318, 358, 404, 474, 505, 511, 547, 574, 611, 632, 652, 667, 722, 763, 822, 881, 930, 967, 995, 1025, 1081, 1159, 1172, 1203, 1221, 1253, 1281, 1319, 1328, 1370, 1410, 1435, 1446, 1454, 1464, 1770, 1775, 1815, 1837, 3057, 3076, 3085, 3118, 3129, 3147, 3772, 3773
Zero-point energy: 96.5 kcal/mol
Entropy at 298.15 K (vibrations below 60 cm^-1 counted as 60): 488.1 J/(mol K)
Rotational constants (GHz): 1.596, 0.405, 0.379

O=C(O)CCC(=O)C(=O)CC(F)(F)F, C7H7F3O4

Vibrational wavenumbers, cm⁻¹: 22, 31, 48, 70, 100, 106, 122, 184, 211, 251, 308, 331, 350, 366, 474, 520, 528, 536, 543, 591, 630, 654, 664, 747, 818, 828, 873, 905, 956, 974, 1015, 1069, 1132, 1157, 1177, 1199, 1247, 1258, 1304, 1309, 1326, 1386, 1423, 1432, 1457, 1468, 1487, 1765, 1785, 1796, 3068, 3076, 3081, 3124, 3135, 3143, 3767
Zero-point energy: 90.5 kcal/mol
Entropy at 298.15 K (vibrations below 60 cm^-1 counted as 60): 496.9 J/(mol K)
Rotational constants (GHz): 1.342, 0.343, 0.318